Computed bond strengths of CCC(=O)SCc1ccc(C#N)cc1 (isolated molecules, 298.15 K, ±0.6 kcal/mol)

bond	radicals formed	bond dissociation enthalpy (kcal/mol)
C-S	CCC(=O)[S] + [CH2]c1ccc(C#N)cc1	64.9
C-S	CC[C]=O + N#Cc1ccc(C[S])cc1	76.9
C-C	[CH2]C + N#Cc1ccc(CS[C]=O)cc1	83.8
C-H	CCC(=O)S[CH]c1ccc(C#N)cc1 + [H]	84.4
C-C	[CH3] + [CH2]C(=O)SCc1ccc(C#N)cc1	85.2
C-H	C[CH]C(=O)SCc1ccc(C#N)cc1 + [H]	91.7
C-C	[CH2]SC(=O)CC + N#Cc1cc[c]cc1	98.1
C-H	[CH2]CC(=O)SCc1ccc(C#N)cc1 + [H]	101.9
C-H	CCC(=O)SCc1[c]cc(C#N)cc1 + [H]	113.4
C-H	CCC(=O)SCc1c[c]c(C#N)cc1 + [H]	114.4
C-C	CCC(=O)SCc1cc[c]cc1 + [C]#N	134.2